Electron affinities of radicals, computed (gas phase, 298.15 K, ±0.6 kcal/mol):

{"radical": "CNC(=O)[CH]OS(C)(=O)=O", "anion": "CNC(=O)[CH-]OS(C)(=O)=O", "electron_affinity_kcal_per_mol": 49.2}
{"radical": "[CH2]C(=O)NC1CC(=O)N(S(C)(=O)=O)C1", "anion": "[CH2-]C(=O)NC1CC(=O)N(S(C)(=O)=O)C1", "electron_affinity_kcal_per_mol": 54.5}
{"radical": "CC(=O)NC1[CH]C(=O)N(S(C)(=O)=O)C1", "anion": "CC(=O)NC1[CH-]C(=O)N(S(C)(=O)=O)C1", "electron_affinity_kcal_per_mol": 66.7}
{"radical": "[CH2]S(=O)(=O)OCC(=O)NC", "anion": "[CH2-]S(=O)(=O)OCC(=O)NC", "electron_affinity_kcal_per_mol": 67.2}
{"radical": "[CH2]S(=O)(=O)N1CC(NC(C)=O)CC1=O", "anion": "[CH2-]S(=O)(=O)N1CC(NC(C)=O)CC1=O", "electron_affinity_kcal_per_mol": 68.9}
{"radical": "C[N]C(=O)COS(C)(=O)=O", "anion": "C[N-]C(=O)COS(C)(=O)=O", "electron_affinity_kcal_per_mol": 77.9}
{"radical": "CC(=O)[N]C1CC(=O)N(S(C)(=O)=O)C1", "anion": "CC(=O)[N-]C1CC(=O)N(S(C)(=O)=O)C1", "electron_affinity_kcal_per_mol": 81.4}